Conformers, computed (isolated molecules, atoms numbered as in the SMILES, hydrogens last, machine-learned potential, ±0.1 kcal/mol)

COC(=O)c1ccc(C(=O)OC)nn1:

conformer  shape                                                                    ΔE (kcal/mol)
1          C1-O2-C3-O4 0°; O2-C3-C5-C6 -179°; C7-C8-C9-O10 0°; C8-C9-O11-C12 -180°  0.00
2          C1-O2-C3-O4 0°; O2-C3-C5-C6 0°; C7-C8-C9-O10 1°; C8-C9-O11-C12 180°      1.72
3          C1-O2-C3-O4 0°; O2-C3-C5-C6 0°; C7-C8-C9-O10 180°; C8-C9-O11-C12 180°    3.56

COC(=O)c1ccc(C(C)(C)C)nn1:

conformer  shape                                                ΔE (kcal/mol)
1          C1-O2-C3-O4 0°; O2-C3-C5-C6 -180°; C7-C8-C9-C10 0°   0.00
2          C1-O2-C3-O4 0°; O2-C3-C5-C6 180°; C7-C8-C9-C10 43°   0.73
3          C1-O2-C3-O4 0°; O2-C3-C5-C6 1°; C7-C8-C9-C10 0°      1.68
4          C1-O2-C3-O4 0°; O2-C3-C5-C6 -10°; C7-C8-C9-C10 119°  1.73
5          C1-O2-C3-O4 0°; O2-C3-C5-C6 4°; C7-C8-C9-C10 -178°   2.28